**Conformers (computed, gas phase, atoms numbered as in the SMILES, hydrogens last, machine-learned potential, ±0.4 kJ/mol)**

O=[N+]([O-])[C@H]1S[C@@H]1/C=N\O:

conformer: shape, relative energy (kJ/mol)
- 1: O1-N2-C4-S5 134°; S5-C6-C7-N8 134°; C7-N8-O9-H13 -180°, 0.00
- 2: O1-N2-C4-S5 132°; S5-C6-C7-N8 -150°; C7-N8-O9-H13 180°, 4.45

O=[N+]([O-])[C@H]1SC[C@H]1O:

- 1: O1-N2-C4-S5 -73°; C6-C7-O8-H13 59°; hydrogen bond O8-H···O1 2.07 Å, 0.00
- 2: O1-N2-C4-S5 165°; C6-C7-O8-H13 -178°, 11.41
- 3: O1-N2-C4-S5 -156°; C6-C7-O8-H13 169°; hydrogen bond O8-H···O1 2.16 Å, 15.33

O=[N+]([O-])[C@H]1SC[C@@H]1O:

- 1: O1-N2-C4-S5 -146°; C6-C7-O8-H13 174°, 0.00
- 2: O1-N2-C4-S5 107°; C6-C7-O8-H13 -51°, 9.23